# Isomers, computed (gas phase, 298.15 K)

## C11H12FN (±0.2 kcal/mol)

isomer	enthalpy above the lowest of these (kcal/mol)
Nc1ccc(/C=C/C=C/CF)cc1	0.0
Nc1ccc(/C=C/C=C\CF)cc1	1.6
Nc1ccc(/C=C\C=C\CF)cc1	2.5
Nc1ccc(/C=C\C=C/CF)cc1	4.4

## C20H20N2 (±0.9 kcal/mol)

isomer	enthalpy above the lowest of these (kcal/mol)
C[C@H](c1cccnc1)c1ccccc1CCc1cccnc1	0.0
c1cc2c(c(Cc3ccc4cnncc4c3)c1)CCCCC2	9.1
C[C@H](c1ccccc1)N1CCc2cnc(C#CC3CC3)cc21	58.1

## C3H7NOS (±0.16 kcal/mol)

isomer	enthalpy above the lowest of these (kcal/mol)
C/N=C/[S@](C)=O	0.0
C/N=C\[S@](C)=O	2.1